Reaction enthalpies from bond strengths, computed (isolated molecules, 298.15 K, bond dissociation enthalpies in kcal/mol, ±0.6 kcal/mol)

CC(=O)COC(=N)CCN + chloromethane (CCl) -> CC(=N)OCC(C)=O + NCCCl
Broken: C-C in CC(=O)COC(=N)CCN 98.2, C-Cl in chloromethane (CCl) 83.6
Formed: C-C in CC(=N)OCC(C)=O 96.5, C-Cl in NCCCl 86.0
ΔH = 181.8 - 182.5 = -0.7 kcal/mol

CC(=O)NCC(=N)OCC1CO1 + chloromethane (CCl) -> methane (C) + CC(=O)NCC(=N)OCC1(Cl)CO1
Broken: H-C in CC(=O)NCC(=N)OCC1CO1 103.3, C-Cl in chloromethane (CCl) 83.6
Formed: H-C in methane (C) 104.7, C-Cl in CC(=O)NCC(=N)OCC1(Cl)CO1 87.6
ΔH = 186.9 - 192.3 = -5.4 kcal/mol